**Electron affinities of radicals, calculated (gas phase, 298.15 K, ±0.4 kcal/mol)**

radical: anion | electron affinity (kcal/mol)
- [NH]C(=O)CCCF: [NH-]C(=O)CCCF | 69.4
- NC(=O)[CH]CCF: NC(=O)[CH-]CCF | 40.0
- C=CC1C[N]1: C=CC1C[N-]1 | 25.7
- N#C[CH]CC(N)O: N#C[CH-]CC(N)O | 44.2
- N#CCCC([NH])O: N#CCCC([NH-])O | 42.9
- N#CCCC(N)[O]: N#CCCC(N)[O-] | 63.0
- [NH]C(=O)CCOC=O: [NH-]C(=O)CCOC=O | 71.2